Computed binding of pairs of molecules (gas phase, best geometry found, against the relaxed molecules far apart, ±0.004 eV)

pair: binding energy (eV)
COCC[P@@H]F with S (hydrogen sulfide): 0.163
c1cc[nH+]cc1 (pyridinium) with CC(C)C (isobutane): 0.321
O=C(F)CCF with CNC(C)=O (N-methylacetamide): 0.361